Computed reaction enthalpies from bond strengths (isolated molecules, 298.15 K, bond dissociation enthalpies in kcal/mol, machine-learned potential, ±0.5 kcal/mol):

C#Cc1ccnc(C#C)c1 + hydrogen chloride, Cl → chloroacetylene, C#CCl + 2-ethynylpyridine, C#Cc1ccccn1
Broken: C-C in C#Cc1ccnc(C#C)c1 138.5, Cl-H in hydrogen chloride, Cl 103.0
Formed: C-Cl in chloroacetylene, C#CCl 109.6, C-H in 2-ethynylpyridine, C#Cc1ccccn1 112.3
ΔH = 241.5 - 221.9 = 19.6 kcal/mol

C#Cc1ccnc(C(=O)OC)c1 + water, O → methyl hydroperoxide, COO + C#Cc1ccnc(C=O)c1
Broken: O-C in C#Cc1ccnc(C(=O)OC)c1 100.7, O-H in water, O 118.6
Formed: O-O in methyl hydroperoxide, COO 44.1, C-H in C#Cc1ccnc(C=O)c1 93.5
ΔH = 219.3 - 137.6 = 81.7 kcal/mol